Computed conformers (isolated molecules, atoms numbered as in the SMILES, hydrogens last, machine-learned potential, ±0.4 kJ/mol):

**CCO[C@](C)(CC(F)(F)F)[C@@H]1CCN[C@H](C#N)C1**

conformer: shape | relative energy (kJ/mol)
- 1: C1-C2-O3-C4 -176°; C2-O3-C4-C5 66°; O3-C4-C6-C7 104°; C4-C6-C7-F8 -174°; O3-C4-C11-C12 -173°; C4 on C11 equatorial; C16 on C15 equatorial | 0.00
- 2: C1-C2-O3-C4 -174°; C2-O3-C4-C5 -13°; O3-C4-C6-C7 77°; C4-C6-C7-F8 76°; O3-C4-C11-C12 -52°; C4 on C11 equatorial; C16 on C15 equatorial | 1.87
- 3: C1-C2-O3-C4 179°; C2-O3-C4-C5 -9°; O3-C4-C6-C7 78°; C4-C6-C7-F8 -164°; O3-C4-C11-C12 62°; C4 on C11 equatorial; C16 on C15 equatorial | 4.39
- 4: C1-C2-O3-C4 -171°; C2-O3-C4-C5 176°; O3-C4-C6-C7 59°; C4-C6-C7-F8 -56°; O3-C4-C11-C12 88°; C4 on C11 equatorial; C16 on C15 equatorial | 6.02
- 5: C1-C2-O3-C4 179°; C2-O3-C4-C5 56°; O3-C4-C6-C7 -61°; C4-C6-C7-F8 52°; O3-C4-C11-C12 35°; C4 on C11 equatorial; C16 on C15 equatorial | 8.58

**CCO[C@](C)(CC(F)(F)F)[C@@H]1CCN[C@@H](C#N)C1**

- 1: C1-C2-O3-C4 167°; C2-O3-C4-C5 48°; O3-C4-C6-C7 141°; C4-C6-C7-F8 -68°; O3-C4-C11-C12 -61°; C4 on C11 equatorial; C16 on C15 axial | 0.00
- 2: C1-C2-O3-C4 -170°; C2-O3-C4-C5 -55°; O3-C4-C6-C7 -63°; C4-C6-C7-F8 45°; O3-C4-C11-C12 168°; C4 on C11 equatorial; C16 on C15 axial | 0.53
- 3: C1-C2-O3-C4 176°; C2-O3-C4-C5 57°; O3-C4-C6-C7 -54°; C4-C6-C7-F8 167°; O3-C4-C11-C12 167°; C4 on C11 equatorial; C16 on C15 axial | 2.10
- 4: C1-C2-O3-C4 -160°; C2-O3-C4-C5 -160°; O3-C4-C6-C7 -65°; C4-C6-C7-F8 -169°; O3-C4-C11-C12 -63°; C4 on C11 equatorial; C16 on C15 axial | 5.30
- 5: C1-C2-O3-C4 -103°; C2-O3-C4-C5 33°; O3-C4-C6-C7 55°; C4-C6-C7-F8 -66°; O3-C4-C11-C12 -61°; C4 on C11 equatorial; C16 on C15 axial | 7.47

**CCO[C@](C)(CF)c1nc(SC)c(C(C)=O)cc1F**

- 1: C1-C2-O3-C4 162°; C2-O3-C4-C5 -176°; O3-C4-C6-F7 -68°; O3-C4-C8-N9 143°; N9-C10-S11-C12 0° | 0.00
- 2: C1-C2-O3-C4 174°; C2-O3-C4-C5 170°; O3-C4-C6-F7 -83°; O3-C4-C8-N9 -10°; N9-C10-S11-C12 3° | 0.51
- 3: C1-C2-O3-C4 -168°; C2-O3-C4-C5 -61°; O3-C4-C6-F7 -66°; O3-C4-C8-N9 -156°; N9-C10-S11-C12 3° | 3.54
- 4: C1-C2-O3-C4 -174°; C2-O3-C4-C5 -50°; O3-C4-C6-F7 -65°; O3-C4-C8-N9 1°; N9-C10-S11-C12 3° | 5.34
- 5: C1-C2-O3-C4 -68°; C2-O3-C4-C5 -43°; O3-C4-C6-F7 71°; O3-C4-C8-N9 -134°; N9-C10-S11-C12 -4° | 7.67

**CCO[C@](C)(Cl)[C@@H]1C[C@@H](S(C)(=O)=O)CC[C@H]1NN**

- 1: C1-C2-O3-C4 -108°; C2-O3-C4-C5 53°; O3-C4-C7-C8 178°; C8-C9-S10-C11 -173°; C15-C16-N17-N18 -59°; C4 on C7 axial; S10 on C9 equatorial; N17 on C16 axial | 0.00
- 2: C1-C2-O3-C4 167°; C2-O3-C4-C5 52°; O3-C4-C7-C8 51°; C8-C9-S10-C11 -177°; C15-C16-N17-N18 65° | 1.12
- 3: C1-C2-O3-C4 -177°; C2-O3-C4-C5 -54°; O3-C4-C7-C8 -177°; C8-C9-S10-C11 64°; C15-C16-N17-N18 -165°; C4 on C7 axial; S10 on C9 equatorial; N17 on C16 axial | 2.16
- 4: C1-C2-O3-C4 177°; C2-O3-C4-C5 -44°; O3-C4-C7-C8 -164°; C8-C9-S10-C11 92°; C15-C16-N17-N18 70°; C4 on C7 equatorial; S10 on C9 axial; N17 on C16 equatorial | 4.24
- 5: C1-C2-O3-C4 74°; C2-O3-C4-C5 32°; O3-C4-C7-C8 -56°; C8-C9-S10-C11 61°; C15-C16-N17-N18 -169°; C4 on C7 axial; S10 on C9 equatorial; N17 on C16 axial | 5.28

**CCO[C@](C)(O)CCOc1nncs1**

- 1: C1-C2-O3-C4 167°; C2-O3-C4-C5 61°; O3-C4-O6-H23 -92°; O3-C4-C7-C8 48°; C4-C7-C8-O9 139°; hydrogen bond O6-H···N11 1.98 Å | 0.00
- 2: C1-C2-O3-C4 167°; C2-O3-C4-C5 57°; O3-C4-O6-H23 -70°; O3-C4-C7-C8 47°; C4-C7-C8-O9 62° | 3.00
- 3: C1-C2-O3-C4 167°; C2-O3-C4-C5 46°; O3-C4-O6-H23 -55°; O3-C4-C7-C8 -67°; C4-C7-C8-O9 77° | 7.96
- 4: C1-C2-O3-C4 167°; C2-O3-C4-C5 52°; O3-C4-O6-H23 -59°; O3-C4-C7-C8 -60°; C4-C7-C8-O9 -78° | 10.19
- 5: C1-C2-O3-C4 -168°; C2-O3-C4-C5 178°; O3-C4-O6-H23 67°; O3-C4-C7-C8 -52°; C4-C7-C8-O9 180° | 10.34

**CCO[C@](C)(O)c1ccccn1**

- 1: C1-C2-O3-C4 174°; C2-O3-C4-C5 173°; O3-C4-O6-H21 -121°; O3-C4-C7-C8 -52°; hydrogen bond O6-H···N12 1.94 Å | 0.00
- 2: C1-C2-O3-C4 -105°; C2-O3-C4-C5 173°; O3-C4-O6-H21 -128°; O3-C4-C7-C8 -48°; hydrogen bond O6-H···N12 1.94 Å | 4.28
- 3: C1-C2-O3-C4 167°; C2-O3-C4-C5 61°; O3-C4-O6-H21 -99°; O3-C4-C7-C8 -63°; hydrogen bond O6-H···N12 1.95 Å | 5.72
- 4: C1-C2-O3-C4 74°; C2-O3-C4-C5 161°; O3-C4-O6-H21 -125°; O3-C4-C7-C8 -50°; hydrogen bond O6-H···N12 1.93 Å | 8.13